## Conformers (calculated, gas phase, atoms numbered as in the SMILES, hydrogens last, ±0.4 kJ/mol)

### O[C@H]1C[C@H]1Cl

conformer: shape, ΔE (kJ/mol)
1: H6-O1-C2-C3 -79°, 0.0
2: H6-O1-C2-C3 71°, 7.7

### CCO[C@H]1[C@H]2C[C@](/C=N\O)([Si](C)(C)C)S[C@H]21

1: C1-C2-O3-C4 173°; C2-O3-C4-C5 -150°; C6-C7-C8-N9 -45°; C8-N9-O10-H27 179°; C6-C7-Si11-C12 -55°, 0.0
2: C1-C2-O3-C4 174°; C2-O3-C4-C5 -150°; C6-C7-C8-N9 160°; C8-N9-O10-H27 -174°; C6-C7-Si11-C12 -49°, 1.1
3: C1-C2-O3-C4 169°; C2-O3-C4-C5 84°; C6-C7-C8-N9 -50°; C8-N9-O10-H27 -178°; C6-C7-Si11-C12 -170°, 2.5
4: C1-C2-O3-C4 -72°; C2-O3-C4-C5 -148°; C6-C7-C8-N9 -45°; C8-N9-O10-H27 179°; C6-C7-Si11-C12 -175°, 5.9
5: C1-C2-O3-C4 -172°; C2-O3-C4-C5 87°; C6-C7-C8-N9 -45°; C8-N9-O10-H27 -180°; C6-C7-Si11-C12 -54°, 7.1

### CCO[C@H]1[C@@H]2C[C@](/C=N/O)([Si](C)(C)C)S[C@@H]21

1: C1-C2-O3-C4 -179°; C2-O3-C4-C5 -153°; C6-C7-C8-N9 -12°; C8-N9-O10-H27 -179°; C6-C7-Si11-C12 -176°, 0.0
2: C1-C2-O3-C4 -68°; C2-O3-C4-C5 -147°; C6-C7-C8-N9 -11°; C8-N9-O10-H27 -179°; C6-C7-Si11-C12 -174°, 3.8
3: C1-C2-O3-C4 -74°; C2-O3-C4-C5 -150°; C6-C7-C8-N9 -12°; C8-N9-O10-H27 -179°; C6-C7-Si11-C12 179°, 3.9
4: C1-C2-O3-C4 -72°; C2-O3-C4-C5 95°; C6-C7-C8-N9 -11°; C8-N9-O10-H27 -179°; C6-C7-Si11-C12 -57°, 7.2

### CCC(O)CC

1: C1-C2-C3-O4 62°; C2-C3-O4-H13 -63°; C2-C3-C5-C6 176°, 0.0
2: C1-C2-C3-O4 -59°; C2-C3-O4-H13 -178°; C2-C3-C5-C6 -66°, 1.9
3: C1-C2-C3-O4 64°; C2-C3-O4-H13 57°; C2-C3-C5-C6 -59°, 3.5
4: C1-C2-C3-O4 176°; C2-C3-O4-H13 56°; C2-C3-C5-C6 -58°, 5.0
5: C1-C2-C3-O4 150°; C2-C3-O4-H13 -56°; C2-C3-C5-C6 60°, 12.1

### CP(C)[C@@]1(O)CC[C@](N)(Cl)CC1

1: C1-P2-C4-O5 -177°; P2-C4-O5-H19 -51°; C7-C8-N9-H24 -57°; P2 on C4 equatorial; O5 on C4 axial; N9 on C8 axial; Cl10 on C8 equatorial, 0.0
2: C1-P2-C4-O5 -50°; P2-C4-O5-H19 -180°; C7-C8-N9-H24 -58°; P2 on C4 equatorial; O5 on C4 axial; N9 on C8 axial; Cl10 on C8 equatorial, 4.3
3: C1-P2-C4-O5 -55°; P2-C4-O5-H19 -77°; C7-C8-N9-H24 -62°, 18.5
4: C1-P2-C4-O5 -51°; P2-C4-O5-H19 68°; C7-C8-N9-H24 177°; P2 on C4 equatorial; O5 on C4 axial; N9 on C8 axial; Cl10 on C8 equatorial, 21.9

### CP(C)[C@@]1(O)CC[C@@](N)(Cl)CC1

1: C1-P2-C4-O5 -177°; P2-C4-O5-H19 -51°; C7-C8-N9-H24 57°; P2 on C4 equatorial; O5 on C4 axial; N9 on C8 equatorial; Cl10 on C8 axial, 0.0
2: C1-P2-C4-O5 50°; P2-C4-O5-H19 67°; C7-C8-N9-H24 58°; P2 on C4 equatorial; O5 on C4 axial; N9 on C8 equatorial; Cl10 on C8 axial, 0.8
3: C1-P2-C4-O5 51°; P2-C4-O5-H19 -180°; C7-C8-N9-H24 58°; P2 on C4 axial; O5 on C4 equatorial; N9 on C8 axial; Cl10 on C8 equatorial, 6.6
4: C1-P2-C4-O5 -62°; P2-C4-O5-H19 -163°; C7-C8-N9-H24 58°; P2 on C4 equatorial; O5 on C4 axial; N9 on C8 equatorial; Cl10 on C8 axial, 12.4
5: C1-P2-C4-O5 -49°; P2-C4-O5-H19 65°; C7-C8-N9-H24 -177°; P2 on C4 equatorial; O5 on C4 axial; N9 on C8 equatorial; Cl10 on C8 axial, 18.5